**Conformers, calculated (isolated molecules, atoms numbered as in the SMILES, hydrogens last, ±0.1 kcal/mol)**

COC(=O)[C@H]1CC(=O)N(C(=O)O)C1:

| conformer | shape | relative energy (kcal/mol) |
| --- | --- | --- |
| 1 | C1-O2-C3-O4 -1°; O2-C3-C5-C6 169°; C7-N9-C10-O11 175°; N9-C10-O12-H20 2°; hydrogen bond O12-H···O8 1.71 Å | 0.00 |
| 2 | C1-O2-C3-O4 -1°; O2-C3-C5-C6 55°; C7-N9-C10-O11 176°; N9-C10-O12-H20 2°; hydrogen bond O12-H···O8 1.71 Å | 0.65 |
| 3 | C1-O2-C3-O4 1°; O2-C3-C5-C6 -46°; C7-N9-C10-O11 -179°; N9-C10-O12-H20 -1°; hydrogen bond O12-H···O8 1.70 Å | 0.86 |
| 4 | C1-O2-C3-O4 -1°; O2-C3-C5-C6 165°; C7-N9-C10-O11 171°; N9-C10-O12-H20 -180° | 6.44 |
| 5 | C1-O2-C3-O4 0°; O2-C3-C5-C6 124°; C7-N9-C10-O11 173°; N9-C10-O12-H20 180° | 6.47 |

COC(=O)[C@H]1CC(=O)N(C(C)=O)C1:

| conformer | shape | relative energy (kcal/mol) |
| --- | --- | --- |
| 1 | C1-O2-C3-O4 -1°; O2-C3-C5-C6 167°; C7-N9-C10-C11 -8° | 0.00 |
| 2 | C1-O2-C3-O4 -2°; O2-C3-C5-C6 169°; C7-N9-C10-C11 6° | 0.15 |
| 3 | C1-O2-C3-O4 0°; O2-C3-C5-C6 69°; C7-N9-C10-C11 8° | 0.57 |
| 4 | C1-O2-C3-O4 1°; O2-C3-C5-C6 -45°; C7-N9-C10-C11 3° | 0.87 |

COC(=O)[C@H]1CC(=O)N(C2CC2)C1:

| conformer | shape | relative energy (kcal/mol) |
| --- | --- | --- |
| 1 | C1-O2-C3-O4 2°; O2-C3-C5-C6 90°; C7-N9-C10-C11 -131° | 0.00 |
| 2 | C1-O2-C3-O4 -1°; O2-C3-C5-C6 167°; C7-N9-C10-C11 -62° | 0.09 |
| 3 | C1-O2-C3-O4 0°; O2-C3-C5-C6 -179°; C7-N9-C10-C11 130° | 0.41 |
| 4 | C1-O2-C3-O4 0°; O2-C3-C5-C6 -173°; C7-N9-C10-C11 64° | 0.43 |
| 5 | C1-O2-C3-O4 0°; O2-C3-C5-C6 -52°; C7-N9-C10-C11 -63° | 0.83 |

COC(=O)[C@H]1CC(=O)N(CN)C1:

| conformer | shape | relative energy (kcal/mol) |
| --- | --- | --- |
| 1 | C1-O2-C3-O4 1°; O2-C3-C5-C6 88°; C7-N9-C10-N11 74°; N9-C10-N11-H21 58° | 0.00 |
| 2 | C1-O2-C3-O4 0°; O2-C3-C5-C6 169°; C7-N9-C10-N11 73°; N9-C10-N11-H21 59° | 0.20 |
| 3 | C1-O2-C3-O4 0°; O2-C3-C5-C6 56°; C7-N9-C10-N11 -74°; N9-C10-N11-H21 -59° | 0.38 |
| 4 | C1-O2-C3-O4 1°; O2-C3-C5-C6 81°; C7-N9-C10-N11 -96°; N9-C10-N11-H21 62° | 0.75 |
| 5 | C1-O2-C3-O4 0°; O2-C3-C5-C6 169°; C7-N9-C10-N11 -99°; N9-C10-N11-H21 61° | 0.88 |

COC(=O)[C@H]1CC(=O)N(CO)C1:

| conformer | shape | relative energy (kcal/mol) |
| --- | --- | --- |
| 1 | C1-O2-C3-O4 0°; O2-C3-C5-C6 178°; C7-N9-C10-O11 68°; N9-C10-O11-H21 -72° | 0.00 |
| 2 | C1-O2-C3-O4 1°; O2-C3-C5-C6 59°; C7-N9-C10-O11 -68°; N9-C10-O11-H21 71° | 0.08 |
| 3 | C1-O2-C3-O4 0°; O2-C3-C5-C6 -180°; C7-N9-C10-O11 -66°; N9-C10-O11-H21 71° | 0.26 |
| 4 | C1-O2-C3-O4 -1°; O2-C3-C5-C6 55°; C7-N9-C10-O11 66°; N9-C10-O11-H21 -70° | 0.26 |

COC(=O)[C@H]1CC(=O)N(N)C1:

| conformer | shape | relative energy (kcal/mol) |
| --- | --- | --- |
| 1 | C1-O2-C3-O4 -1°; O2-C3-C5-C6 173°; C7-N9-N10-H18 10° | 0.00 |
| 2 | C1-O2-C3-O4 0°; O2-C3-C5-C6 60°; C7-N9-N10-H18 -9° | 0.20 |
| 3 | C1-O2-C3-O4 2°; O2-C3-C5-C6 81°; C7-N9-N10-H18 16° | 0.25 |
| 4 | C1-O2-C3-O4 -1°; O2-C3-C5-C6 179°; C7-N9-N10-H18 104° | 0.38 |